Calculated conformers of O=C(Oc1cnoc1OC(F)(F)F)c1ccc(C(F)(F)F)cn1 (gas phase, atoms numbered as in the SMILES, hydrogens last, machine-learned potential, ±0.1 kcal/mol)

conformer	shape	energy above the lowest (kcal/mol)
1	O1-C2-O3-C4 -1°; C2-O3-C4-C5 25°; O7-C8-O9-C10 -98°; C8-O9-C10-F11 -61°; O1-C2-C14-C15 -2°	0.00
2	O1-C2-O3-C4 0°; C2-O3-C4-C5 -134°; O7-C8-O9-C10 -109°; C8-O9-C10-F11 -62°; O1-C2-C14-C15 -3°	0.36
3	O1-C2-O3-C4 2°; C2-O3-C4-C5 -71°; O7-C8-O9-C10 176°; C8-O9-C10-F11 65°; O1-C2-C14-C15 -3°	0.90
4	O1-C2-O3-C4 0°; C2-O3-C4-C5 9°; O7-C8-O9-C10 160°; C8-O9-C10-F11 75°; O1-C2-C14-C15 0°	1.18
5	O1-C2-O3-C4 0°; C2-O3-C4-C5 3°; O7-C8-O9-C10 1°; C8-O9-C10-F11 180°; O1-C2-C14-C15 1°	1.67